Reaction enthalpies from bond strengths (computed, isolated molecules, 298.15 K, bond dissociation enthalpies in kJ/mol, ±2 kJ/mol)

NCc1cc(CO)n[nH]1 + Br → NBr + Cc1cc(CO)n[nH]1; broken N-C in NCc1cc(CO)n[nH]1 313.3, Br-H in Br 364.7; formed N-Br in NBr 217.8, C-H in Cc1cc(CO)n[nH]1 377.2; ΔH 678.0 - 595.0 = 83.0 kJ/mol